# Computed proton affinities (gas phase, 298.15 K, ±1.9 kJ/mol)

## CN=C(Cl)Cc1cccs1

ion formed,atom,proton affinity (kJ/mol)
C[NH+]=C(Cl)Cc1cccs1,N,922.2

## CN=C(F)CCCl

ion formed,atom,proton affinity (kJ/mol)
C[NH+]=C(F)CCCl,N,894.2

## CN=C(N)CF

ion formed,atom,proton affinity (kJ/mol)
C[NH+]=C(N)CF,N,968.9

## CN=C(N)CO

ion formed,atom,proton affinity (kJ/mol)
C[NH+]=C(N)CO,N,989.4

## CN=C(N)COc1ccccc1

ion formed,atom,proton affinity (kJ/mol)
C[NH+]=C(N)COc1ccccc1,N,992.2

## CN=C(O)CCO

ion formed,atom,proton affinity (kJ/mol)
C[NH+]=C(O)CCO,N,982.9
CN=C([OH2+])CCO,O,819.7

## CN=C(S)CC1CO1

ion formed,atom,proton affinity (kJ/mol)
C[NH+]=C(S)CC1CO1,N,954.6

## CN=C(S)CCC#N

ion formed,atom,proton affinity (kJ/mol)
C[NH+]=C(S)CCC#N,N,921.2
CN=C(S)CCC#[NH+],N,801.1
CN=C([SH2+])CCC#N,S,765.7